Computed conformers (gas phase, atoms numbered as in the SMILES, hydrogens last, from a machine-learned potential, ±0.1 kcal/mol)

**CC(C)[C@H](CC(C)(C)C)N=O**

| conformer | shape | ΔE (kcal/mol) |
| --- | --- | --- |
| 1 | C1-C2-C4-C5 -72°; C2-C4-C5-C6 147°; C4-C5-C6-C7 -67°; C2-C4-N10-O11 -115° | 0.00 |
| 2 | C1-C2-C4-C5 51°; C2-C4-C5-C6 152°; C4-C5-C6-C7 174°; C2-C4-N10-O11 -102° | 0.11 |
| 3 | C1-C2-C4-C5 -177°; C2-C4-C5-C6 152°; C4-C5-C6-C7 55°; C2-C4-N10-O11 -107° | 0.24 |
| 4 | C1-C2-C4-C5 176°; C2-C4-C5-C6 178°; C4-C5-C6-C7 -47°; C2-C4-N10-O11 -114° | 0.79 |

**CC(C)[C@H](CC=O)N=O**

| conformer | shape | ΔE (kcal/mol) |
| --- | --- | --- |
| 1 | C1-C2-C4-C5 -52°; C2-C4-C5-C6 93°; C4-C5-C6-O7 13°; C2-C4-N8-O9 132° | 0.00 |
| 2 | C1-C2-C4-C5 -56°; C2-C4-C5-C6 94°; C4-C5-C6-O7 6°; C2-C4-N8-O9 -119° | 0.13 |
| 3 | C1-C2-C4-C5 -179°; C2-C4-C5-C6 -50°; C4-C5-C6-O7 116°; C2-C4-N8-O9 -118° | 0.32 |
| 4 | C1-C2-C4-C5 52°; C2-C4-C5-C6 75°; C4-C5-C6-O7 -128°; C2-C4-N8-O9 128° | 0.57 |
| 5 | C1-C2-C4-C5 -61°; C2-C4-C5-C6 179°; C4-C5-C6-O7 -118°; C2-C4-N8-O9 -118° | 0.98 |

**CC(C)[C@H](CCF)N=O**

| conformer | shape | ΔE (kcal/mol) |
| --- | --- | --- |
| 1 | C1-C2-C4-C5 179°; C2-C4-C5-C6 164°; C4-C5-C6-F7 -65°; C2-C4-N8-O9 -127° | 0.00 |
| 2 | C1-C2-C4-C5 -75°; C2-C4-C5-C6 166°; C4-C5-C6-F7 -65°; C2-C4-N8-O9 -116° | 0.18 |

**CC(C)[C@H](CO)N=O**

| conformer | shape | ΔE (kcal/mol) |
| --- | --- | --- |
| 1 | C1-C2-C4-C5 -54°; C2-C4-C5-O6 -49°; C4-C5-O6-H19 -60°; C2-C4-N7-O8 -109° | 0.00 |
| 2 | C1-C2-C4-C5 -173°; C2-C4-C5-O6 -48°; C4-C5-O6-H19 -72°; C2-C4-N7-O8 116°; hydrogen bond O6-H···O8 2.28 Å | 0.02 |
| 3 | C1-C2-C4-C5 -71°; C2-C4-C5-O6 167°; C4-C5-O6-H19 73°; C2-C4-N7-O8 130°; hydrogen bond O6-H···O8 2.27 Å | 0.20 |
| 4 | C1-C2-C4-C5 -61°; C2-C4-C5-O6 179°; C4-C5-O6-H19 69°; C2-C4-N7-O8 -123° | 0.62 |
| 5 | C1-C2-C4-C5 -56°; C2-C4-C5-O6 -58°; C4-C5-O6-H19 -70°; C2-C4-N7-O8 126°; hydrogen bond O6-H···O8 2.25 Å | 1.07 |

**CC(C)[C@H](COc1ccccc1)N=O**

| conformer | shape | ΔE (kcal/mol) |
| --- | --- | --- |
| 1 | C1-C2-C4-C5 -58°; C2-C4-C5-O6 -180°; C4-C5-O6-C7 -178°; C5-O6-C7-C8 177°; C2-C4-N13-O14 -114° | 0.00 |
| 2 | C1-C2-C4-C5 -75°; C2-C4-C5-O6 169°; C4-C5-O6-C7 180°; C5-O6-C7-C8 -2°; C2-C4-N13-O14 -103° | 0.51 |
| 3 | C1-C2-C4-C5 -177°; C2-C4-C5-O6 -46°; C4-C5-O6-C7 178°; C5-O6-C7-C8 -179°; C2-C4-N13-O14 -121° | 0.54 |
| 4 | C1-C2-C4-C5 172°; C2-C4-C5-O6 178°; C4-C5-O6-C7 -78°; C5-O6-C7-C8 176°; C2-C4-N13-O14 -125° | 0.79 |

**CC(C)[C@H](C[Si](C)(C)C)N=O**

| conformer | shape | ΔE (kcal/mol) |
| --- | --- | --- |
| 1 | C1-C2-C4-C5 179°; C2-C4-C5-Si6 63°; C4-C5-Si6-C7 -81°; C2-C4-N10-O11 -133° | 0.00 |
| 2 | C1-C2-C4-C5 176°; C2-C4-C5-Si6 -180°; C4-C5-Si6-C7 77°; C2-C4-N10-O11 -123° | 0.14 |
| 3 | C1-C2-C4-C5 171°; C2-C4-C5-Si6 132°; C4-C5-Si6-C7 -61°; C2-C4-N10-O11 -126° | 0.69 |
| 4 | C1-C2-C4-C5 51°; C2-C4-C5-Si6 165°; C4-C5-Si6-C7 -173°; C2-C4-N10-O11 -115° | 0.77 |
| 5 | C1-C2-C4-C5 179°; C2-C4-C5-Si6 -57°; C4-C5-Si6-C7 -51°; C2-C4-N10-O11 -132° | 0.96 |